**Computed bond strengths (gas phase, 298.15 K, from a machine-learned potential, ±0.5 kcal/mol)**

CC(C)c1nc(N)co1:

| bond | radicals formed | bond dissociation enthalpy (kcal/mol) |
| --- | --- | --- |
| C-C | [CH3] + C[CH]c1nc(N)co1 | 74.4 |
| C-H | C[C](C)c1nc(N)co1 + [H] | 82.8 |
| N-H | CC(C)c1nc([NH])co1 + [H] | 86.2 |
| C-H | [CH2]C(C)c1nc(N)co1 + [H] | 102.6 |
| C-N | CC(C)c1n[c]co1 + [NH2] | 109.5 |
| C-C | C[CH]C + Nc1co[c]n1 | 110.8 |
| C-H | CC(C)c1nc(N)[c]o1 + [H] | 115.6 |

CCc1coc(-c2ccccc2)n1:

| bond | radicals formed | bond dissociation enthalpy (kcal/mol) |
| --- | --- | --- |
| C-C | [CH3] + [CH2]c1coc(-c2ccccc2)n1 | 79.0 |
| C-H | C[CH]c1coc(-c2ccccc2)n1 + [H] | 88.4 |
| C-H | [CH2]Cc1coc(-c2ccccc2)n1 + [H] | 101.9 |
| C-C | [CH2]C + [c]1coc(-c2ccccc2)n1 | 110.5 |
| C-H | CCc1coc(-c2c[c]ccc2)n1 + [H] | 112.9 |
| C-H | CCc1coc(-c2cc[c]cc2)n1 + [H] | 112.9 |
| C-H | CCc1coc(-c2[c]cccc2)n1 + [H] | 113.8 |
| C-H | CCc1[c]oc(-c2ccccc2)n1 + [H] | 121.2 |
| C-C | CCc1co[c]n1 + [c]1ccccc1 | 127.6 |

CCc1coc(C(=O)O)n1:

| bond | radicals formed | bond dissociation enthalpy (kcal/mol) |
| --- | --- | --- |
| C-C | [CH3] + [CH2]c1coc(C(=O)O)n1 | 80.0 |
| C-H | C[CH]c1coc(C(=O)O)n1 + [H] | 89.2 |
| C-H | [CH2]Cc1coc(C(=O)O)n1 + [H] | 102.3 |
| C-C | CCc1co[c]n1 + O=[C]O | 108.5 |
| C-O | CCc1coc([C]=O)n1 + [OH] | 110.0 |
| O-H | CCc1coc(C([O])=O)n1 + [H] | 111.7 |
| C-C | [CH2]C + O=C(O)c1n[c]co1 | 111.9 |
| C-H | CCc1[c]oc(C(=O)O)n1 + [H] | 122.0 |

CCc1coc(C(C)C)n1:

| bond | radicals formed | bond dissociation enthalpy (kcal/mol) |
| --- | --- | --- |
| C-C | C[CH]c1nc(CC)co1 + [CH3] | 76.2 |
| C-C | [CH3] + [CH2]c1coc(C(C)C)n1 | 78.9 |
| C-H | CCc1coc([C](C)C)n1 + [H] | 84.4 |
| C-H | C[CH]c1coc(C(C)C)n1 + [H] | 88.1 |
| C-H | [CH2]Cc1coc(C(C)C)n1 + [H] | 102.3 |
| C-H | [CH2]C(C)c1nc(CC)co1 + [H] | 102.9 |
| C-C | [CH2]C + CC(C)c1n[c]co1 | 110.3 |
| C-C | CCc1co[c]n1 + C[CH]C | 110.7 |
| C-H | CCc1[c]oc(C(C)C)n1 + [H] | 121.0 |

CCc1coc(C)n1:

| bond | radicals formed | bond dissociation enthalpy (kcal/mol) |
| --- | --- | --- |
| C-C | [CH3] + [CH2]c1coc(C)n1 | 78.6 |
| C-H | C[CH]c1coc(C)n1 + [H] | 88.2 |
| C-H | [CH2]c1nc(CC)co1 + [H] | 90.2 |
| C-H | [CH2]Cc1coc(C)n1 + [H] | 102.1 |
| C-C | [CH2]C + Cc1n[c]co1 | 110.4 |
| C-C | CCc1co[c]n1 + [CH3] | 113.1 |
| C-H | CCc1[c]oc(C)n1 + [H] | 121.1 |

CCc1coc(C2CC2)n1:

| bond | radicals formed | bond dissociation enthalpy (kcal/mol) |
| --- | --- | --- |
| C-C | [CH3] + [CH2]c1coc(C2CC2)n1 | 78.6 |
| C-H | C[CH]c1coc(C2CC2)n1 + [H] | 88.1 |
| C-H | CCc1coc([C]2CC2)n1 + [H] | 100.4 |
| C-H | [CH2]Cc1coc(C2CC2)n1 + [H] | 102.0 |
| C-H | CCc1coc(C2[CH]C2)n1 + [H] | 109.0 |
| C-C | [CH2]C + [c]1coc(C2CC2)n1 | 110.3 |
| C-H | CCc1[c]oc(C2CC2)n1 + [H] | 121.3 |
| C-C | CCc1co[c]n1 + [CH]1CC1 | 122.3 |

CCc1coc(CC)n1:

| bond | radicals formed | bond dissociation enthalpy (kcal/mol) |
| --- | --- | --- |
| C-C | [CH2]c1nc(CC)co1 + [CH3] | 78.0 |
| C-C | [CH3] + [CH2]c1coc(CC)n1 | 78.9 |
| C-H | C[CH]c1nc(CC)co1 + [H] | 86.9 |
| C-H | C[CH]c1coc(CC)n1 + [H] | 88.6 |
| C-H | [CH2]Cc1coc(CC)n1 + [H] | 102.1 |
| C-H | [CH2]Cc1nc(CC)co1 + [H] | 102.7 |
| C-C | [CH2]C + CCc1n[c]co1 | 110.3 |
| C-C | CCc1co[c]n1 + [CH2]C | 111.9 |
| C-H | CCc1[c]oc(CC)n1 + [H] | 121.1 |

CCc1coc(CO)n1:

| bond | radicals formed | bond dissociation enthalpy (kcal/mol) |
| --- | --- | --- |
| C-C | [CH3] + [CH2]c1coc(CO)n1 | 78.8 |
| C-O | [CH2]c1nc(CC)co1 + [OH] | 81.1 |
| C-H | CCc1coc([CH]O)n1 + [H] | 81.7 |
| C-H | C[CH]c1coc(CO)n1 + [H] | 88.3 |
| C-H | [CH2]Cc1coc(CO)n1 + [H] | 102.2 |
| O-H | CCc1coc(C[O])n1 + [H] | 107.9 |
| C-C | CCc1co[c]n1 + [CH2]O | 108.2 |
| C-C | [CH2]C + OCc1n[c]co1 | 111.1 |
| C-H | CCc1[c]oc(CO)n1 + [H] | 121.7 |